Geometry and vibrations, computed (isolated molecules, Å, at the energy minimum):

**C[Si](C)(C)[C@@H]1CCc2n[nH]nc21, C8H15N3Si**

Vibrational wavenumbers, cm⁻¹: 37, 77, 95, 141, 144, 158, 169, 177, 198, 214, 223, 255, 280, 339, 451, 467, 582, 607, 656, 679, 693, 700, 706, 708, 740, 750, 772, 814, 858, 864, 868, 898, 917, 991, 1002, 1031, 1131, 1138, 1152, 1196, 1200, 1233, 1252, 1288, 1289, 1296, 1310, 1333, 1426, 1453, 1457, 1460, 1461, 1469, 1470, 1477, 1494, 1508, 1530, 1582, 3024, 3027, 3028, 3044, 3053, 3057, 3094, 3106, 3108, 3109, 3110, 3111, 3114, 3118, 3690
Zero-point energy: 6.116 eV
Entropy at 298.15 K (vibrations below 60 cm^-1 counted as 60): 480.4 J/(mol K)
Rotational constants (GHz): 1.387, 0.638, 0.534

27
C[Si](C)(C)[C@@H]1CCc2n[nH]nc21
H 0.32 -0.19 2.88
H -0.63 -1.30 1.91
H -1.65 0.26 -1.44
H 0.13 4.40 -0.25
C 1.51 -0.36 -2.16
H 1.77 -0.11 1.05
C 0.41 1.49 0.54
H -2.06 -1.19 -0.52
N 0.01 3.47 0.10
C -1.39 0.77 1.95
C -1.40 -0.79 -1.28
N 0.90 2.51 -0.16
H 1.32 -0.89 -3.09
H 2.56 -0.50 -1.91
C -0.24 -0.28 1.95
N -1.01 3.16 0.91
H -2.27 0.40 1.43
H 0.13 -3.16 0.37
C 0.77 -2.77 -0.43
Si 0.40 -0.98 -0.80
H -1.69 1.05 2.96
H 1.81 -2.91 -0.12
H 1.35 0.71 -2.33
H 0.60 -3.39 -1.31
C 0.73 0.05 0.76
H -1.60 -1.32 -2.21
C -0.76 1.89 1.19

**C[Si](C)(C)[C@@H]1CCc2nccc(S)c21, C11H17NSSi**

Vibrational wavenumbers, cm⁻¹: 30, 56, 106, 136, 143, 156, 166, 181, 185, 202, 212, 215, 222, 233, 240, 299, 330, 405, 456, 518, 532, 570, 601, 620, 671, 678, 692, 702, 706, 750, 768, 788, 822, 828, 861, 864, 866, 895, 912, 930, 960, 971, 1023, 1032, 1094, 1123, 1168, 1188, 1223, 1232, 1252, 1270, 1288, 1290, 1297, 1308, 1339, 1351, 1419, 1456, 1458, 1460, 1470, 1471, 1474, 1489, 1494, 1510, 1607, 1609, 2713, 3018, 3026, 3027, 3028, 3048, 3057, 3094, 3106, 3107, 3109, 3112, 3114, 3116, 3122, 3175, 3196
Zero-point energy: 6.884 eV
Entropy at 298.15 K (vibrations below 60 cm^-1 counted as 60): 523.7 J/(mol K)
Rotational constants (GHz): 0.749, 0.488, 0.360

31
C[Si](C)(C)[C@@H]1CCc2nccc(S)c21
H 1.31 3.04 3.42
C -0.38 -0.90 0.35
C 1.64 0.18 1.64
C -1.97 0.78 1.21
H -2.57 -0.93 -0.04
C 1.04 2.20 2.80
H -0.05 -1.91 0.57
H -2.10 -1.34 1.60
H -2.13 -1.98 -2.17
H -2.23 1.44 0.38
C 0.32 0.11 1.22
C 1.65 -0.67 -2.02
C -1.07 -1.99 -2.40
H 3.01 1.37 2.81
C -0.87 1.03 -2.01
C 2.00 1.26 2.45
H -0.67 -2.97 -2.11
N -0.25 2.12 2.44
H -0.65 1.23 -3.06
C -0.57 1.09 1.68
H 1.72 -0.52 -3.10
C -1.87 -0.69 0.76
H -2.69 0.94 2.00
H 2.23 0.12 -1.54
H -0.96 -1.90 -3.48
H -1.95 1.06 -1.89
H 3.76 -0.69 2.01
S 2.77 -1.10 1.21
Si -0.15 -0.62 -1.52
H 2.11 -1.62 -1.78
H -0.43 1.85 -1.43

**C[Si](C)(C)[C@@H]1CN(/C=C/c2cnco2)C[C@@H]1Cl, C12H19ClN2OSi**

Vibrational wavenumbers, cm⁻¹: 19, 37, 45, 48, 95, 98, 111, 143, 146, 157, 163, 173, 174, 187, 207, 212, 222, 292, 314, 328, 337, 352, 410, 501, 547, 635, 649, 654, 680, 685, 701, 704, 708, 765, 768, 786, 803, 811, 817, 826, 863, 867, 880, 899, 934, 953, 960, 969, 973, 1017, 1038, 1098, 1115, 1135, 1173, 1199, 1212, 1224, 1250, 1270, 1272, 1284, 1289, 1290, 1297, 1307, 1323, 1338, 1357, 1372, 1389, 1407, 1458, 1461, 1462, 1469, 1472, 1479, 1512, 1525, 1551, 1615, 1708, 2986, 2996, 3001, 3025, 3026, 3030, 3056, 3103, 3105, 3106, 3107, 3110, 3116, 3130, 3132, 3186, 3202, 3273, 3284
Zero-point energy: 7.994 eV
Entropy at 298.15 K (vibrations below 60 cm^-1 counted as 60): 600.6 J/(mol K)
Rotational constants (GHz): 0.814, 0.157, 0.146

36
C[Si](C)(C)[C@@H]1CN(/C=C/c2cnco2)C[C@@H]1Cl
C 4.77 -2.21 1.00
H 4.55 -3.13 0.49
H 0.55 3.03 -0.01
C -2.83 -1.69 -0.04
H -5.15 0.52 -0.83
C 4.02 -1.07 1.05
C 0.12 0.06 -0.50
H -4.23 1.23 0.50
H 0.51 -0.28 -1.46
C -1.16 0.87 -0.65
C -4.21 1.01 -0.56
N 1.05 0.98 0.14
C -2.76 -0.47 -2.82
H -3.75 -2.23 -0.29
H -1.76 2.66 0.50
C -1.10 1.80 0.56
O 4.71 -0.17 1.83
H 2.27 -1.42 -0.13
C 2.22 0.54 0.68
H 2.74 1.27 1.29
Cl -1.57 0.93 2.07
H -1.03 1.54 -1.51
C 2.76 -0.68 0.48
H 6.53 -0.30 2.82
Si -2.76 -0.09 -0.99
H -4.16 1.95 -1.11
H -0.03 -0.82 0.13
C 0.37 2.17 0.64
H 0.69 2.42 1.65
H -1.99 -2.34 -0.29
H -1.90 -1.08 -3.10
N 5.93 -2.04 1.75
H -3.66 -1.03 -3.10
C 5.84 -0.84 2.20
H -2.74 0.44 -3.42
H -2.82 -1.53 1.04